**Vibrations (calculated, gas phase, harmonic)**

O=S(=O)(Nc1nnon1)c1cncnn1, C4H3N7O3S

Harmonic vibrations (cm^-1): 29, 33, 49, 110, 129, 169, 245, 287, 302, 342, 359, 375, 426, 452, 479, 584, 616, 635, 642, 749, 766, 775, 789, 818, 896, 943, 947, 1014, 1038, 1052, 1076, 1109, 1111, 1177, 1219, 1243, 1268, 1387, 1400, 1437, 1458, 1516, 1547, 1591, 1639, 3211, 3218, 3592
Zero-point energy: 66.1 kcal/mol
Entropy at 298.15 K (vibrations below 60 cm^-1 counted as 60): 462.7 J/(mol K)
Rotational constants (GHz): 0.819, 0.484, 0.379

COC(=O)c1cccc2c1C[C@H]([C@H](C)[C@H]1NCC[C@@H]1C(C)C)S2, C19H27NO2S

Harmonic vibrations (cm^-1): 18, 28, 40, 60, 60, 89, 118, 124, 130, 148, 166, 182, 204, 212, 230, 240, 258, 260, 273, 281, 294, 297, 308, 341, 349, 359, 378, 413, 421, 462, 483, 515, 522, 546, 578, 601, 612, 639, 679, 709, 751, 760, 769, 787, 819, 830, 847, 864, 867, 885, 919, 922, 926, 932, 957, 970, 977, 988, 996, 1008, 1017, 1032, 1054, 1056, 1081, 1088, 1105, 1115, 1130, 1143, 1158, 1173, 1183, 1186, 1200, 1205, 1213, 1219, 1228, 1232, 1239, 1253, 1280, 1298, 1314, 1320, 1328, 1331, 1339, 1346, 1348, 1360, 1373, 1376, 1392, 1406, 1409, 1414, 1425, 1458, 1468, 1475, 1476, 1492, 1495, 1496, 1501, 1504, 1509, 1509, 1510, 1518, 1521, 1522, 1623, 1630, 1773, 3006, 3020, 3022, 3030, 3031, 3040, 3041, 3046, 3048, 3061, 3062, 3074, 3092, 3098, 3100, 3104, 3105, 3108, 3109, 3111, 3143, 3154, 3176, 3185, 3200, 3224, 3486
Zero-point energy: 271.8 kcal/mol
Entropy at 298.15 K (vibrations below 60 cm^-1 counted as 60): 651.5 J/(mol K)
Rotational constants (GHz): 0.332, 0.198, 0.180

COC(=O)c1cccc2c1C[C@H]([C@@H](C)[C@H]1NCC[C@H]1C(C)C)S2, C19H27NO2S

Harmonic vibrations (cm^-1): 23, 28, 41, 59, 74, 88, 99, 107, 127, 133, 158, 169, 175, 199, 217, 229, 230, 246, 257, 268, 283, 294, 306, 330, 350, 355, 388, 394, 426, 463, 479, 497, 506, 529, 546, 576, 626, 640, 705, 721, 732, 756, 765, 778, 812, 826, 840, 865, 880, 896, 917, 927, 933, 936, 953, 958, 978, 992, 1005, 1012, 1030, 1050, 1070, 1077, 1090, 1107, 1128, 1139, 1147, 1152, 1171, 1173, 1185, 1186, 1188, 1209, 1211, 1222, 1227, 1237, 1239, 1257, 1279, 1290, 1298, 1306, 1319, 1330, 1334, 1341, 1355, 1370, 1383, 1392, 1395, 1406, 1409, 1416, 1427, 1460, 1464, 1472, 1478, 1492, 1496, 1498, 1500, 1502, 1505, 1509, 1512, 1515, 1519, 1541, 1622, 1630, 1767, 2891, 3004, 3021, 3024, 3027, 3027, 3032, 3034, 3046, 3052, 3059, 3065, 3067, 3095, 3101, 3106, 3110, 3112, 3130, 3131, 3139, 3147, 3179, 3186, 3201, 3228, 3548
Zero-point energy: 271.5 kcal/mol
Entropy at 298.15 K (vibrations below 60 cm^-1 counted as 60): 663.6 J/(mol K)
Rotational constants (GHz): 0.515, 0.112, 0.098

COCNS(=O)(=O)CS(C)(=O)=O, C4H11NO5S2

Harmonic vibrations (cm^-1): 43, 63, 78, 104, 143, 167, 199, 212, 222, 250, 273, 287, 313, 338, 351, 395, 470, 487, 512, 568, 606, 673, 711, 769, 790, 852, 888, 986, 994, 995, 1104, 1126, 1138, 1162, 1176, 1191, 1207, 1238, 1246, 1298, 1355, 1376, 1404, 1409, 1429, 1458, 1471, 1479, 1496, 1504, 1514, 1526, 3008, 3032, 3064, 3069, 3081, 3090, 3156, 3159, 3169, 3190, 3516
Zero-point energy: 110.9 kcal/mol
Entropy at 298.15 K (vibrations below 60 cm^-1 counted as 60): 484.5 J/(mol K)
Rotational constants (GHz): 1.035, 0.593, 0.450

COc1c(C)cc(C[C@H](O/C=N/O)C(F)(F)F)c2ocnc12, C13H13F3N2O4

Harmonic vibrations (cm^-1): 24, 25, 33, 40, 56, 62, 116, 126, 138, 143, 162, 186, 204, 226, 232, 238, 242, 276, 287, 294, 302, 345, 360, 382, 405, 442, 465, 487, 531, 557, 574, 585, 605, 642, 650, 664, 674, 712, 745, 783, 861, 872, 899, 917, 930, 952, 968, 993, 1008, 1044, 1052, 1065, 1082, 1095, 1130, 1144, 1181, 1182, 1217, 1223, 1239, 1248, 1267, 1290, 1311, 1317, 1320, 1334, 1345, 1376, 1388, 1420, 1430, 1442, 1443, 1480, 1486, 1486, 1501, 1503, 1504, 1546, 1576, 1651, 1683, 1706, 3043, 3054, 3061, 3106, 3108, 3122, 3131, 3136, 3164, 3170, 3193, 3278, 3856
Zero-point energy: 162.3 kcal/mol
Entropy at 298.15 K (vibrations below 60 cm^-1 counted as 60): 626.0 J/(mol K)
Rotational constants (GHz): 0.507, 0.175, 0.169

NC[C@H](CF)Cc1ccc(N)cc1, C10H15FN2

Harmonic vibrations (cm^-1): 36, 44, 58, 92, 141, 174, 208, 240, 256, 267, 310, 329, 350, 403, 417, 490, 510, 558, 596, 644, 653, 732, 791, 817, 831, 836, 853, 867, 901, 949, 957, 973, 993, 1028, 1035, 1075, 1092, 1114, 1140, 1145, 1186, 1199, 1220, 1240, 1286, 1297, 1303, 1330, 1342, 1357, 1380, 1396, 1417, 1434, 1472, 1493, 1514, 1518, 1560, 1634, 1657, 1661, 1676, 2990, 3005, 3038, 3076, 3082, 3089, 3138, 3160, 3168, 3178, 3185, 3508, 3563, 3595, 3665
Zero-point energy: 151.4 kcal/mol
Entropy at 298.15 K (vibrations below 60 cm^-1 counted as 60): 477.1 J/(mol K)
Rotational constants (GHz): 1.867, 0.369, 0.337